Geometry and vibrations (calculated, gas phase, Å, at the energy minimum)

C=C[C@@]12CCN[C@@](C=O)(S(=O)(=O)N[C@@]3(F)CCNS3)C[C@H]1C2, C13H20FN3O3S2

42
C=C[C@@]12CCN[C@@](C=O)(S(=O)(=O)N[C@@]3(F)CCNS3)C[C@H]1C2
C -2.1439 -1.2756 0.9993
C -1.0515 -1.9697 0.6694
C 0.1445 -2.2720 1.5050
C 1.0526 -3.3030 0.8744
C 2.0525 -2.5490 -0.0329
N 1.5144 -1.2913 -0.6222
C 1.7044 -0.0171 0.0751
C 3.1803 0.3401 0.3282
O 4.0931 -0.3204 -0.0928
S 1.1654 1.2318 -1.1352
O 1.2798 2.5335 -0.5592
O 1.8568 0.9123 -2.3430
N -0.4270 0.9248 -1.3570
C -1.4877 1.8082 -0.9759
F -1.5537 1.9280 0.4082
C -1.4133 3.2055 -1.5871
C -2.8490 3.6157 -1.9105
N -3.4989 2.4565 -2.5305
S -3.1003 1.1265 -1.5366
C 0.9031 0.1699 1.3879
C 0.9834 -1.1467 2.0881
C 0.0484 -1.9123 2.9689
H -2.9552 -1.1694 0.2928
H -2.2762 -0.7949 1.9584
H -1.0153 -2.4064 -0.3223
H 1.6143 -3.8554 1.6293
H 0.4761 -4.0313 0.3036
H 2.3289 -3.1740 -0.8810
H 2.9738 -2.3555 0.5157
H 1.9741 -1.1755 -1.5182
H 3.3470 1.2459 0.9341
H -0.6385 -0.0598 -1.4448
H -0.8306 3.1544 -2.5057
H -0.9104 3.8718 -0.8915
H -2.8924 4.4647 -2.5900
H -3.3969 3.8584 -1.0009
H -3.1017 2.3000 -3.4511
H -0.1263 0.4330 1.1670
H 1.3393 0.9967 1.9505
H 2.0087 -1.4662 2.2463
H -0.8860 -1.4745 3.2863
H 0.5141 -2.5576 3.6999

Frequencies (harmonic, cm-1): 32, 47, 52, 74, 78, 86, 111, 115, 132, 156, 179, 202, 214, 221, 263, 273, 298, 300, 306, 339, 349, 359, 371, 375, 382, 396, 416, 427, 459, 466, 488, 534, 562, 580, 584, 623, 632, 678, 709, 713, 755, 760, 784, 802, 826, 860, 877, 882, 898, 908, 920, 924, 926, 944, 955, 980, 1003, 1016, 1026, 1029, 1042, 1057, 1066, 1075, 1092, 1118, 1127, 1151, 1182, 1188, 1192, 1214, 1223, 1232, 1248, 1274, 1297, 1309, 1329, 1338, 1350, 1356, 1360, 1365, 1382, 1392, 1405, 1420, 1435, 1454, 1465, 1476, 1495, 1495, 1498, 1514, 1516, 1542, 1679, 1775, 2963, 3045, 3058, 3064, 3069, 3078, 3087, 3106, 3115, 3127, 3142, 3147, 3151, 3157, 3162, 3231, 3238, 3485, 3514, 3566
Zero-point energy: 212.0 kcal/mol
Entropy at 298.15 K (vibrations below 60 cm^-1 counted as 60): 629.0 J/(mol K)
Rotational constants (GHz): 0.412, 0.206, 0.162

C=C[C@@]12CCN[C@@](C=O)(S(=O)(=O)N[C@]3(F)CCNS3)C[C@@H]1C2, C13H20FN3O3S2

42
C=C[C@@]12CCN[C@@](C=O)(S(=O)(=O)N[C@]3(F)CCNS3)C[C@@H]1C2
C -3.0986 4.8938 -1.1150
C -2.7059 3.7274 -1.6255
C -2.0794 2.6059 -0.8736
C -2.8591 1.3024 -1.0172
C -2.0737 0.0016 -1.1451
N -1.1700 -0.3132 -0.0457
C 0.1427 0.2510 -0.0696
C 0.6154 0.5616 1.3474
O -0.1263 0.5197 2.2951
S 1.2513 -1.0425 -0.7645
O 2.6182 -0.6819 -0.5454
O 0.7588 -1.2910 -2.0806
N 0.9575 -2.3999 0.1080
C 1.7434 -2.8001 1.2378
F 1.7224 -1.7991 2.2068
C 3.1937 -3.1565 0.9274
C 3.5566 -4.3216 1.8459
N 2.4348 -5.2657 1.8066
S 1.0307 -4.3108 1.9970
C 0.3810 1.4801 -0.9632
C -0.5639 2.6491 -0.7826
C -1.4096 2.9166 0.4354
H -3.5421 5.6528 -1.7428
H -2.9932 5.1199 -0.0631
H -2.8525 3.5445 -2.6864
H -3.4827 1.3767 -1.9120
H -3.5534 1.2215 -0.1760
H -2.7909 -0.8164 -1.2264
H -1.4942 -0.0133 -2.0659
H -1.5785 -0.1798 0.8717
H 1.6716 0.8494 1.4371
H -0.0253 -2.6352 0.1268
H 3.2579 -3.4709 -0.1130
H 3.8168 -2.2771 1.0634
H 4.4683 -4.8267 1.5327
H 3.6717 -3.9831 2.8748
H 2.3993 -5.7059 0.8930
H 1.4002 1.8245 -0.7696
H 0.3673 1.1582 -2.0047
H -0.1554 3.5474 -1.2294
H -1.4348 3.9285 0.8106
H -1.4703 2.1581 1.1995

Frequencies (harmonic, cm-1): 30, 31, 42, 61, 76, 88, 101, 126, 137, 146, 169, 178, 225, 232, 242, 260, 287, 298, 310, 325, 341, 347, 364, 369, 384, 406, 415, 430, 465, 486, 501, 538, 564, 586, 603, 633, 651, 662, 677, 684, 712, 761, 785, 800, 824, 853, 882, 887, 901, 920, 926, 929, 936, 945, 955, 978, 995, 1020, 1032, 1047, 1057, 1070, 1074, 1094, 1123, 1126, 1133, 1150, 1164, 1186, 1207, 1224, 1228, 1245, 1249, 1292, 1315, 1321, 1326, 1342, 1350, 1358, 1376, 1378, 1391, 1402, 1414, 1420, 1430, 1440, 1461, 1475, 1483, 1495, 1495, 1510, 1512, 1522, 1688, 1773, 3014, 3018, 3042, 3052, 3060, 3069, 3082, 3091, 3119, 3127, 3128, 3143, 3152, 3153, 3159, 3241, 3249, 3484, 3518, 3572
Zero-point energy: 212.1 kcal/mol
Entropy at 298.15 K (vibrations below 60 cm^-1 counted as 60): 633.9 J/(mol K)
Rotational constants (GHz): 0.689, 0.127, 0.125